**Bond lengths and angles (calculated, isolated molecules, atoms numbered as in the SMILES, hydrogens last)**

Clc1ccc(C2=NOCC2)cc1:

| bond | length (Å) |
| --- | --- |
| Cl1-C2 | 1.730 |
| C2:C3 | 1.386 |
| C3:C4 | 1.391 |
| C4:C5 | 1.395 |
| C5-C6 | 1.463 |
| C6=N7 | 1.283 |
| N7-O8 | 1.392 |
| O8-C9 | 1.443 |
| C9-C10 | 1.519 |
| C5:C11 | 1.400 |
| C11:C12 | 1.384 |
| C12:C2 | 1.392 |
| C10-C6 | 1.506 |

| angle | value (degrees) |
| --- | --- |
| Cl1-C2-C3 | 119.5 |
| Cl1-C2-C12 | 119.4 |
| C3-C2-C12 | 121.1 |
| C2-C3-C4 | 119.1 |
| C3-C4-C5 | 120.9 |
| C4-C5-C6 | 120.1 |
| C4-C5-C11 | 119.0 |
| C6-C5-C11 | 120.9 |
| C5-C6-N7 | 121.3 |
| C5-C6-C10 | 125.4 |
| N7-C6-C10 | 113.1 |
| C6-N7-O8 | 109.8 |
| N7-O8-C9 | 108.4 |
| O8-C9-C10 | 104.9 |

FC(F)(F)C1=NOCC1:

| bond | length (Å) |
| --- | --- |
| F1-C2 | 1.341 |
| C2-F3 | 1.340 |
| C2-F4 | 1.321 |
| C2-C5 | 1.494 |
| C5=N6 | 1.275 |
| N6-O7 | 1.383 |
| O7-C8 | 1.450 |
| C8-C9 | 1.522 |
| C9-C5 | 1.499 |

| angle | value (degrees) |
| --- | --- |
| F1-C2-F3 | 106.8 |
| F1-C2-F4 | 108.2 |
| F1-C2-C5 | 110.0 |
| F3-C2-F4 | 108.2 |
| F3-C2-C5 | 110.3 |
| F4-C2-C5 | 113.2 |
| C2-C5-N6 | 120.6 |
| C2-C5-C9 | 124.4 |
| N6-C5-C9 | 114.9 |
| C5-N6-O7 | 109.1 |
| N6-O7-C8 | 108.7 |
| O7-C8-C9 | 105.0 |
| C8-C9-C5 | 98.3 |